Relaxed molecules: calculated positions (Å); atoms in the order of the SMILES, hydrogens last

CC(=O)C/C=C/C=C\C=C/[SiH3]

Double bonds: C2=O3, C5=C6, C7=C8, C9=C10

Angles: C1–C2–O3 122°, C1–C2–C4 116°, O3–C2–C4 121°, C2–C4–C5 109°, C4–C5–C6 124°, C5–C6–C7 123°, C6–C7–C8 126°, C7–C8–C9 126°, C8–C9–C10 125°, C9–C10–Si11 127°

C5=C6 E: C4 and C7 on opposite sides
C7=C8 Z: C6 and C9 on the same side
C9=C10 Z: C8 and Si11 on the same side

25
CC(=O)C/C=C/C=C\C=C/[SiH3]
C 1.477 -3.458 1.500
C 2.529 -3.067 0.496
O 3.708 -3.269 0.678
C 2.037 -2.358 -0.758
C 1.875 -0.897 -0.470
C 0.700 -0.250 -0.481
C 0.580 1.161 -0.174
C -0.559 1.887 -0.176
C -1.882 1.386 -0.487
C -3.007 2.133 -0.472
Si -3.130 3.946 -0.075
H 0.825 -2.609 1.708
H 1.944 -3.811 2.413
H 0.855 -4.248 1.076
H 2.785 -2.515 -1.534
H 1.084 -2.780 -1.080
H 2.780 -0.354 -0.217
H -0.195 -0.804 -0.738
H 1.505 1.668 0.079
H -0.483 2.939 0.075
H -1.964 0.336 -0.743
H -3.931 1.618 -0.715
H -3.148 4.175 1.385
H -1.998 4.703 -0.645
H -4.388 4.465 -0.645

O=C(/C=C(\O)C(=O)O)CB(O)O

Double bonds: O1=C2, C3=C4, C6=O7

Angles: O1–C2–C3 120°, O1–C2–C9 120°, C3–C2–C9 120°, C2–C3–C4 120°, C3–C4–O5 125°, C3–C4–C6 119°, O5–C4–C6 116°, C4–C6–O7 123°, C4–C6–O8 112°, O7–C6–O8 124°, C2–C9–B10 114°, C9–B10–O11 117°, C9–B10–O12 122°, O11–B10–O12 120°

C3=C4 Z: C2 and O5 on the same side

19
O=C(/C=C(\O)C(=O)O)CB(O)O
O 1.143 1.050 -0.310
C 0.093 0.398 -0.469
C 0.007 -0.975 -0.019
C 1.070 -1.565 0.582
O 2.233 -0.982 0.807
C 0.958 -2.990 1.041
O -0.029 -3.657 0.882
O 2.071 -3.419 1.642
C -1.087 1.038 -1.128
B -1.391 2.509 -0.608
O -2.675 2.948 -0.688
O -0.420 3.323 -0.133
H -0.895 -1.549 -0.153
H 2.139 -0.065 0.447
H 1.902 -4.335 1.898
H -1.966 0.399 -1.083
H -0.828 1.149 -2.187
H -2.756 3.858 -0.390
H 0.432 2.866 -0.132

NCNC(=O)NOC(F)(F)F

Double bond: C4=O5

Angles: N1–C2–N3 116°, C2–N3–C4 119°, N3–C4–O5 125°, N3–C4–N6 116°, O5–C4–N6 118°, C4–N6–O7 113°, N6–O7–C8 109°, O7–C8–F9 112°, O7–C8–F10 112°, O7–C8–F11 106°, F9–C8–F10 108°, F9–C8–F11 109°, F10–C8–F11 109°

17
NCNC(=O)NOC(F)(F)F
N -1.252 -1.198 2.487
C -0.810 0.094 2.037
N -0.340 0.171 0.654
C 0.811 -0.434 0.316
O 1.538 -1.037 1.078
N 1.231 -0.286 -1.030
O 0.160 -0.031 -1.930
C 0.446 1.093 -2.653
F 1.560 0.968 -3.354
F 0.562 2.166 -1.883
F -0.570 1.264 -3.477
H -0.484 -1.854 2.450
H -2.000 -1.554 1.909
H -1.622 0.810 2.127
H 0.007 0.414 2.678
H -0.925 0.546 -0.069
H 1.690 -1.133 -1.339

COC(=O)/C=C/C=C\C=C/[Si](C)(C)C

Double bonds: C3=O4, C5=C6, C7=C8, C9=C10

Angles: C1–O2–C3 114°, O2–C3–O4 123°, O2–C3–C5 111°, O4–C3–C5 126°, C3–C5–C6 120°, C5–C6–C7 123°, C6–C7–C8 126°, C7–C8–C9 126°, C8–C9–C10 124°, C9–C10–Si11 129°, C10–Si11–C12 111°, C10–Si11–C13 107°, C10–Si11–C14 111°, C12–Si11–C13 109°, C12–Si11–C14 110°, C13–Si11–C14 109°

C5=C6 E: C3 and C7 on opposite sides
C7=C8 Z: C6 and C9 on the same side
C9=C10 Z: C8 and Si11 on the same side

32
COC(=O)/C=C/C=C\C=C/[Si](C)(C)C
C 0.573 -6.929 0.853
O 1.199 -5.644 0.907
C 0.393 -4.624 0.565
O -0.760 -4.770 0.236
C 1.108 -3.338 0.647
C 0.474 -2.193 0.347
C 1.115 -0.899 0.406
C 0.526 0.285 0.119
C -0.850 0.474 -0.296
C -1.402 1.675 -0.572
Si -0.605 3.369 -0.505
C 0.828 3.474 -1.702
C -1.917 4.599 -1.004
C -0.021 3.758 1.229
H 1.337 -7.638 1.150
H -0.273 -6.967 1.533
H 0.226 -7.137 -0.157
H 2.145 -3.360 0.954
H -0.564 -2.265 0.049
H 2.155 -0.893 0.709
H 1.134 1.176 0.208
H -1.461 -0.417 -0.386
H -2.449 1.646 -0.870
H 1.636 2.791 -1.437
H 1.237 4.486 -1.719
H 0.504 3.226 -2.714
H -1.524 5.617 -0.990
H -2.284 4.398 -2.011
H -2.769 4.563 -0.323
H 0.371 4.775 1.280
H -0.845 3.681 1.938
H 0.766 3.081 1.559

CC(C)O[N+](=O)[O-]

Double bond: N5=O6

Angles: C1–C2–C3 113°, C1–C2–O4 110°, C3–C2–O4 104°, C2–O4–N5 115°, O4–N5–O6 118°, O4–N5–O7 113°, O6–N5–O7 129°

14
CC(C)O[N+](=O)[O-]
C 0.075 -0.490 1.303
C -0.224 0.281 0.037
C 0.410 1.653 0.017
O 0.369 -0.388 -1.111
N -0.330 -1.510 -1.559
O -1.381 -1.777 -1.027
O 0.228 -2.078 -2.456
H -0.346 0.036 2.158
H -0.355 -1.487 1.270
H 1.152 -0.570 1.443
H -1.296 0.346 -0.136
H 1.489 1.574 0.136
H 0.195 2.168 -0.915
H 0.014 2.242 0.843

CP(C)/C=C\OCB(O)O

Double bond: C4=C5

Angles: C1–P2–C3 99°, C1–P2–C4 99°, C3–P2–C4 100°, P2–C4–C5 122°, C4–C5–O6 120°, C5–O6–C7 116°, O6–C7–B8 108°, C7–B8–O9 122°, C7–B8–O10 120°, O9–B8–O10 117°

C4=C5 Z: P2 and O6 on the same side

22
CP(C)/C=C\OCB(O)O
C 2.093 0.245 2.957
P 1.170 -0.385 1.500
C 2.346 0.101 0.169
C -0.054 0.945 1.348
C -0.943 0.975 0.352
O -0.912 0.031 -0.625
C -2.021 0.016 -1.527
B -1.915 -1.312 -2.394
O -2.736 -1.561 -3.450
O -0.997 -2.251 -2.085
H 1.455 0.198 3.839
H 2.434 1.271 2.816
H 2.955 -0.395 3.135
H 2.664 1.138 0.270
H 1.862 -0.032 -0.797
H 3.219 -0.551 0.208
H -0.109 1.729 2.093
H -1.707 1.737 0.247
H -2.003 0.917 -2.149
H -2.958 0.028 -0.961
H -3.360 -0.859 -3.628
H -0.483 -1.983 -1.317